Bonds broken and formed (calculated, gas phase, 298.15 K, bond dissociation enthalpies in kcal/mol, ±0.5 kcal/mol)

CC(C=O)CCC#N + OO -> O + N#CCCC(C=O)CO: ΔH -61.7 kcal/mol
  broken: H-C in CC(C=O)CCC#N 101.9, O-O in OO 50.1
  formed: H-O in O 118.6, C-O in N#CCCC(C=O)CO 95.1

CC(C=O)CCC(=O)O + S -> O=C(O)CS + CC(C)C=O: ΔH 6.4 kcal/mol
  broken: C-C in CC(C=O)CCC(=O)O 86.1, S-H in S 90.9
  formed: C-S in O=C(O)CS 68.7, C-H in CC(C)C=O 101.9